## Conformers (computed, isolated molecules, atoms numbered as in the SMILES, hydrogens last, machine-learned potential, ±0.1 kcal/mol)

### C1CC[C@@H]2CCSCCC[C@H]2OC1

conformer  shape                    relative energy (kcal/mol)
1          differs in other angles  0.00
2          differs in other angles  0.58
3          differs in other angles  2.04
4          differs in other angles  4.20
5          differs in other angles  4.29

### CC(=O)N[C@@H](C)CCN

conformer  shape                                                                                                                      relative energy (kcal/mol)
1          C1-C2-N4-C5 -178°; C2-N4-C5-C6 138°; N4-C5-C7-C8 62°; C5-C7-C8-N9 61°; C7-C8-N9-H22 -81°; hydrogen bond N9-H···O3 2.16 Å   0.00
2          C1-C2-N4-C5 -178°; C2-N4-C5-C6 78°; N4-C5-C7-C8 -61°; C5-C7-C8-N9 71°; C7-C8-N9-H22 -175°; hydrogen bond N4-H···N9 2.08 Å  0.54
3          C1-C2-N4-C5 -177°; C2-N4-C5-C6 76°; N4-C5-C7-C8 -60°; C5-C7-C8-N9 73°; C7-C8-N9-H22 -175°; hydrogen bond N4-H···N9 2.08 Å  0.56
4          C1-C2-N4-C5 179°; C2-N4-C5-C6 74°; N4-C5-C7-C8 67°; C5-C7-C8-N9 -67°; C7-C8-N9-H22 85°                                     2.28
5          C1-C2-N4-C5 179°; C2-N4-C5-C6 139°; N4-C5-C7-C8 62°; C5-C7-C8-N9 -178°; C7-C8-N9-H22 -66°                                  2.71

### C=C[C@@H]1CCO[C@@H](B(O)O)N1

conformer  shape                                                                                                                                         relative energy (kcal/mol)
1          C1-C2-C3-C4 -14°; O6-C7-B8-O9 162°; C7-B8-O9-H21 -3°; C7-B8-O10-H22 4°; C2 on C3 axial; B8 on C7 equatorial; hydrogen bond O10-H···O6 2.22 Å  0.00
2          C1-C2-C3-C4 140°; O6-C7-B8-O9 -20°; C7-B8-O9-H21 4°; C7-B8-O10-H22 -3°; C2 on C3 axial; B8 on C7 equatorial; hydrogen bond O9-H···O6 2.23 Å   0.07
3          C1-C2-C3-C4 113°; O6-C7-B8-O9 -17°; C7-B8-O9-H21 4°; C7-B8-O10-H22 180°; hydrogen bond O9-H···O6 2.12 Å                                       4.66
4          C1-C2-C3-C4 137°; O6-C7-B8-O9 82°; C7-B8-O9-H21 -179°; C7-B8-O10-H22 178°; C2 on C3 axial; B8 on C7 equatorial                                6.41

### NC(=O)COCC1CCC1

conformer  shape                                                                                     relative energy (kcal/mol)
1          H11-N1-C2-O3 0°; N1-C2-C4-O5 3°; C2-C4-O5-C6 -177°; C4-O5-C6-C7 -179°; O5-C6-C7-C8 -173°  0.00
2          H11-N1-C2-O3 1°; N1-C2-C4-O5 2°; C2-C4-O5-C6 -178°; C4-O5-C6-C7 -178°; O5-C6-C7-C8 54°    0.01
3          H11-N1-C2-O3 -5°; N1-C2-C4-O5 15°; C2-C4-O5-C6 83°; C4-O5-C6-C7 -173°; O5-C6-C7-C8 70°    0.26
4          H11-N1-C2-O3 -177°; N1-C2-C4-O5 -4°; C2-C4-O5-C6 178°; C4-O5-C6-C7 179°; O5-C6-C7-C8 71°  0.36
5          H11-N1-C2-O3 2°; N1-C2-C4-O5 5°; C2-C4-O5-C6 -177°; C4-O5-C6-C7 -178°; O5-C6-C7-C8 -50°   0.73

### C/C([SiH3])=C/c1ccc(N)cc1

conformer  shape                                relative energy (kcal/mol)
1          C2-C4-C5-C6 37°; C7-C8-N9-H21 -157°  0.00
2          C2-C4-C5-C6 37°; C7-C8-N9-H21 25°    0.02

### CC(=O)O[C@@H]1CCC[C@@H](c2ccccc2)N1

conformer  shape                                                                                            relative energy (kcal/mol)
1          C1-C2-O4-C5 -178°; C2-O4-C5-C6 -168°; C8-C9-C10-C11 -103°; O4 on C5 axial; C10 on C9 equatorial  0.00
2          C1-C2-O4-C5 -177°; C2-O4-C5-C6 -83°; C8-C9-C10-C11 -104°; O4 on C5 axial; C10 on C9 equatorial   1.50
3          C1-C2-O4-C5 -178°; C2-O4-C5-C6 -170°; C8-C9-C10-C11 93°                                          5.41
4          C1-C2-O4-C5 -179°; C2-O4-C5-C6 -83°; C8-C9-C10-C11 -1°; O4 on C5 axial; C10 on C9 equatorial     6.59